# Bond lengths and angles of OCCOB(O)[C@@H]1C[C@@H]1C(F)(F)F, calculated (gas phase, atoms numbered as in the SMILES, hydrogens last)

| bond | length (Å) |
| --- | --- |
| O1-C2 | 1.427 |
| C2-C3 | 1.508 |
| C3-O4 | 1.416 |
| O4-B5 | 1.371 |
| B5-O6 | 1.354 |
| B5-C7 | 1.571 |
| C7-C8 | 1.503 |
| C8-C9 | 1.498 |
| C9-C10 | 1.487 |
| C10-F11 | 1.341 |
| C10-F12 | 1.343 |
| C10-F13 | 1.341 |
| C9-C7 | 1.510 |
| O1-H14 | 0.958 |
| C2-H15 | 1.091 |
| C2-H16 | 1.092 |
| C3-H17 | 1.093 |
| C3-H18 | 1.089 |
| O6-H19 | 0.967 |
| C7-H20 | 1.083 |
| C8-H21 | 1.079 |
| C8-H22 | 1.080 |
| C9-H23 | 1.080 |

| angle | value (degrees) |
| --- | --- |
| O1-C2-C3 | 108.4 |
| C2-C3-O4 | 113.7 |
| C3-O4-B5 | 122.9 |
| O4-B5-O6 | 124.4 |
| O4-B5-C7 | 116.1 |
| O6-B5-C7 | 119.4 |
| B5-C7-C8 | 120.7 |
| B5-C7-C9 | 122.3 |
| C8-C7-C9 | 59.6 |
| C7-C8-C9 | 60.4 |
| C8-C9-C10 | 120.0 |
| C8-C9-C7 | 59.9 |
| C10-C9-C7 | 120.4 |
| C9-C10-F11 | 111.8 |